Computed tautomeric equilibria (isolated molecules, 298.15 K, machine-learned potential, ±0.014 eV)

tautomer A: tautomer B | ΔH (A to B) (eV) | ΔG (A to B) (eV)
OCc1nnc[nH]1: OCc1ncn[nH]1 | -0.251 | -0.256
OCc1nc[nH]n1: OCc1ncn[nH]1 | -0.020 | -0.032